**Conformers (computed, gas phase, atoms numbered as in the SMILES, hydrogens last, from a machine-learned potential, ±0.1 kcal/mol)**

**OCC/C=C(\c1ccc(C(F)(F)F)cc1)C1CC1**

conformer: shape, relative energy (kcal/mol)
1: H19-O1-C2-C3 178°; O1-C2-C3-C4 -66°; C2-C3-C4-C5 120°; C4-C5-C6-C7 124°; C8-C9-C10-F11 -153°, 0.00
2: H19-O1-C2-C3 176°; O1-C2-C3-C4 -64°; C2-C3-C4-C5 -128°; C4-C5-C6-C7 -62°; C8-C9-C10-F11 -134°, 0.82
3: H19-O1-C2-C3 -175°; O1-C2-C3-C4 64°; C2-C3-C4-C5 131°; C4-C5-C6-C7 -121°; C8-C9-C10-F11 173°, 0.83
4: H19-O1-C2-C3 -178°; O1-C2-C3-C4 63°; C2-C3-C4-C5 125°; C4-C5-C6-C7 -118°; C8-C9-C10-F11 41°, 0.85
5: H19-O1-C2-C3 -68°; O1-C2-C3-C4 59°; C2-C3-C4-C5 98°; C4-C5-C6-C7 78°; C8-C9-C10-F11 -126°, 1.23

**C[C@@H](CC(C)(C)C)[N+](=O)[O-]**

1: C1-C2-C3-C4 -168°; C2-C3-C4-C5 177°; C1-C2-N8-O9 108°, 0.00
2: C1-C2-C3-C4 -99°; C2-C3-C4-C5 54°; C1-C2-N8-O9 122°, 1.84
3: C1-C2-C3-C4 73°; C2-C3-C4-C5 -170°; C1-C2-N8-O9 159°, 3.70

**O=C(N[C@@H]1CC[C@@H]2SCC[C@@H]2C1)c1nccc2c1CCCCC2**

1: O1-C2-N3-C4 6°; C2-N3-C4-C5 -166°; O1-C2-C13-N14 -159°; N3 on C4 axial; S8 on C7 equatorial; C10 on C11 axial, 0.00
2: O1-C2-N3-C4 -5°; C2-N3-C4-C5 -157°; O1-C2-C13-N14 158°; N3 on C4 equatorial; S8 on C7 axial; C10 on C11 equatorial, 1.73
3: O1-C2-N3-C4 -8°; C2-N3-C4-C5 -81°; O1-C2-C13-N14 156°; N3 on C4 equatorial; S8 on C7 axial; C10 on C11 equatorial, 1.79
4: O1-C2-N3-C4 6°; C2-N3-C4-C5 -159°; O1-C2-C13-N14 -157°, 1.95
5: O1-C2-N3-C4 -8°; C2-N3-C4-C5 -77°; O1-C2-C13-N14 158°, 2.68

**O=C(N[C@@H]1CC[C@H]2SCC[C@H]2C1)c1nccc2c1CCCCC2**

1: O1-C2-N3-C4 -8°; C2-N3-C4-C5 -82°; O1-C2-C13-N14 157°; N3 on C4 equatorial; S8 on C7 equatorial; C10 on C11 axial, 0.00
2: O1-C2-N3-C4 -5°; C2-N3-C4-C5 -156°; O1-C2-C13-N14 161°; N3 on C4 equatorial; S8 on C7 equatorial; C10 on C11 axial, 0.02
3: O1-C2-N3-C4 6°; C2-N3-C4-C5 -81°; O1-C2-C13-N14 -165°; N3 on C4 axial; S8 on C7 axial; C10 on C11 equatorial, 1.66
4: O1-C2-N3-C4 -5°; C2-N3-C4-C5 62°; O1-C2-C13-N14 156°; N3 on C4 equatorial; S8 on C7 equatorial; C10 on C11 axial, 1.72
5: O1-C2-N3-C4 6°; C2-N3-C4-C5 -78°; O1-C2-C13-N14 -157°; N3 on C4 axial; S8 on C7 axial; C10 on C11 equatorial, 3.58

**COc1ncc(N(C)C)[nH]1**

1: C1-O2-C3-N4 -1°; C5-C6-N7-C8 9°, 0.00
2: C1-O2-C3-N4 -177°; C5-C6-N7-C8 114°, 6.10

**CC(=O)C[C@@H](S)N=O**

1: C1-C2-C4-C5 155°; C2-C4-C5-S6 174°; C4-C5-S6-H15 56°; C4-C5-N7-O8 -8°, 0.00
2: C1-C2-C4-C5 155°; C2-C4-C5-S6 176°; C4-C5-S6-H15 -175°; C4-C5-N7-O8 -3°, 0.32
3: C1-C2-C4-C5 169°; C2-C4-C5-S6 177°; C4-C5-S6-H15 -177°; C4-C5-N7-O8 148°, 0.61
4: C1-C2-C4-C5 -158°; C2-C4-C5-S6 73°; C4-C5-S6-H15 63°; C4-C5-N7-O8 127°, 1.77
5: C1-C2-C4-C5 -156°; C2-C4-C5-S6 81°; C4-C5-S6-H15 -167°; C4-C5-N7-O8 138°, 1.79